Computed effects of one substituent (gas phase, 298.15 K, from a machine-learned potential, ±0.6 kcal/mol)

**Bond dissociation enthalpy**

substituent: molecule | product | bond dissociation enthalpy (kcal/mol)
nitro: C=Cc1cccc(CC[N+](=O)[O-])c1 | C=Cc1cccc(C[CH][N+](=O)[O-])c1 + [H] | 97.0
tert-butyl: C=Cc1cccc(CCC(C)(C)C)c1 | C=Cc1cccc(C[CH]C(C)(C)C)c1 + [H] | 99.6
carbamoyl: C=Cc1cccc(CCC(N)=O)c1 | C=Cc1cccc(C[CH]C(N)=O)c1 + [H] | 94.7
trifluoromethyl: C=Cc1cccc(CCC(F)(F)F)c1 | C=Cc1cccc(C[CH]C(F)(F)F)c1 + [H] | 102.4
H: C=Cc1cccc(CC)c1 | [CH2]Cc1cccc(C=C)c1 + [H] | 101.8
acetoxy: C=Cc1cccc(CCOC(C)=O)c1 | C=Cc1cccc(C[CH]OC(C)=O)c1 + [H] | 98.4
isopropyl: C=Cc1cccc(CCC(C)C)c1 | C=Cc1cccc(C[CH]C(C)C)c1 + [H] | 99.6
methoxycarbonyl: C=Cc1cccc(CCC(=O)OC)c1 | C=Cc1cccc(C[CH]C(=O)OC)c1 + [H] | 95.3
benzyl: C=Cc1cccc(CCCc2ccccc2)c1 | C=Cc1cccc(C[CH]Cc2ccccc2)c1 + [H] | 99.0
ethynyl: C#CCCc1cccc(C=C)c1 | C#C[CH]Cc1cccc(C=C)c1 + [H] | 89.4
chloro: C=Cc1cccc(CCCl)c1 | C=Cc1cccc(C[CH]Cl)c1 + [H] | 98.0
methylsulfonyl: C=Cc1cccc(CCS(C)(=O)=O)c1 | C=Cc1cccc(C[CH]S(C)(=O)=O)c1 + [H] | 100.3
cyano: C=Cc1cccc(CCC#N)c1 | C=Cc1cccc(C[CH]C#N)c1 + [H] | 93.7
ethyl: C=Cc1cccc(CCCC)c1 | C=Cc1cccc(C[CH]CC)c1 + [H] | 99.2
methoxy: C=Cc1cccc(CCOC)c1 | C=Cc1cccc(C[CH]OC)c1 + [H] | 95.2
methyl: C=Cc1cccc(CCC)c1 | C=Cc1cccc(C[CH]C)c1 + [H] | 99.0
aminomethyl: C=Cc1cccc(CCCN)c1 | C=Cc1cccc(C[CH]CN)c1 + [H] | 99.5
acetyl: C=Cc1cccc(CCC(C)=O)c1 | C=Cc1cccc(C[CH]C(C)=O)c1 + [H] | 91.6
vinyl: C=CCCc1cccc(C=C)c1 | C=C[CH]Cc1cccc(C=C)c1 + [H] | 85.7
acetamido: C=Cc1cccc(CCNC(C)=O)c1 | C=Cc1cccc(C[CH]NC(C)=O)c1 + [H] | 93.8
cyclopropyl: C=Cc1cccc(CCC2CC2)c1 | C=Cc1cccc(C[CH]C2CC2)c1 + [H] | 97.6
bromo: C=Cc1cccc(CCBr)c1 | C=Cc1cccc(C[CH]Br)c1 + [H] | 99.2
amino: C=Cc1cccc(CCN)c1 | C=Cc1cccc(C[CH]N)c1 + [H] | 92.0
mercapto: C=Cc1cccc(CCS)c1 | C=Cc1cccc(C[CH]S)c1 + [H] | 94.1
dimethylamino: C=Cc1cccc(CCN(C)C)c1 | C=Cc1cccc(C[CH]N(C)C)c1 + [H] | 92.2
phenyl: C=Cc1cccc(CCc2ccccc2)c1 | C=Cc1cccc(C[CH]c2ccccc2)c1 + [H] | 89.7
hydroxy: C=Cc1cccc(CCO)c1 | C=Cc1cccc(C[CH]O)c1 + [H] | 95.3
carboxy: C=Cc1cccc(CCC(=O)O)c1 | C=Cc1cccc(C[CH]C(=O)O)c1 + [H] | 94.2
methylthio: C=Cc1cccc(CCSC)c1 | C=Cc1cccc(C[CH]SC)c1 + [H] | 93.5
hydroxymethyl: C=Cc1cccc(CCCO)c1 | C=Cc1cccc(C[CH]CO)c1 + [H] | 99.9
fluoro: C=Cc1cccc(CCF)c1 | C=Cc1cccc(C[CH]F)c1 + [H] | 99.8
formyl: C=Cc1cccc(CCC=O)c1 | C=Cc1cccc(C[CH]C=O)c1 + [H] | 90.5

cyano: N#Cc1ccc(Cl)nn1 | N#Cc1[c]cc(Cl)nn1 + [H] | 113.3
H: Clc1cccnn1 | Clc1c[c]cnn1 + [H] | 111.8
acetyl: CC(=O)c1ccc(Cl)nn1 | CC(=O)c1[c]cc(Cl)nn1 + [H] | 114.1
ethyl: CCc1ccc(Cl)nn1 | CCc1[c]cc(Cl)nn1 + [H] | 111.2
trifluoromethyl: FC(F)(F)c1ccc(Cl)nn1 | FC(F)(F)c1[c]cc(Cl)nn1 + [H] | 113.3
mercapto: Sc1ccc(Cl)nn1 | Sc1[c]cc(Cl)nn1 + [H] | 111.9
aminomethyl: NCc1ccc(Cl)nn1 | NCc1[c]cc(Cl)nn1 + [H] | 111.8
carboxy: O=C(O)c1ccc(Cl)nn1 | O=C(O)c1[c]cc(Cl)nn1 + [H] | 115.1
benzyl: Clc1ccc(Cc2ccccc2)nn1 | Clc1c[c]c(Cc2ccccc2)nn1 + [H] | 111.7
methyl: Cc1ccc(Cl)nn1 | Cc1[c]cc(Cl)nn1 + [H] | 111.1
methoxy: COc1ccc(Cl)nn1 | COc1[c]cc(Cl)nn1 + [H] | 113.2
hydroxy: Oc1ccc(Cl)nn1 | Oc1[c]cc(Cl)nn1 + [H] | 113.5
fluoro: Fc1ccc(Cl)nn1 | Fc1[c]cc(Cl)nn1 + [H] | 113.6
chloro: Clc1ccc(Cl)nn1 | Clc1[c]cc(Cl)nn1 + [H] | 113.2
cyclopropyl: Clc1ccc(C2CC2)nn1 | Clc1c[c]c(C2CC2)nn1 + [H] | 111.5
carbamoyl: NC(=O)c1ccc(Cl)nn1 | NC(=O)c1[c]cc(Cl)nn1 + [H] | 114.9
acetoxy: CC(=O)Oc1ccc(Cl)nn1 | CC(=O)Oc1[c]cc(Cl)nn1 + [H] | 112.9
nitro: O=[N+]([O-])c1ccc(Cl)nn1 | O=[N+]([O-])c1[c]cc(Cl)nn1 + [H] | 114.4
tert-butyl: CC(C)(C)c1ccc(Cl)nn1 | CC(C)(C)c1[c]cc(Cl)nn1 + [H] | 110.4
bromo: Clc1ccc(Br)nn1 | Clc1c[c]c(Br)nn1 + [H] | 113.0
amino: Nc1ccc(Cl)nn1 | Nc1[c]cc(Cl)nn1 + [H] | 111.1
isopropyl: CC(C)c1ccc(Cl)nn1 | CC(C)c1[c]cc(Cl)nn1 + [H] | 110.8
methoxycarbonyl: COC(=O)c1ccc(Cl)nn1 | COC(=O)c1[c]cc(Cl)nn1 + [H] | 113.9
methylthio: CSc1ccc(Cl)nn1 | CSc1[c]cc(Cl)nn1 + [H] | 112.0
ethynyl: C#Cc1ccc(Cl)nn1 | C#Cc1[c]cc(Cl)nn1 + [H] | 112.5
phenyl: Clc1ccc(-c2ccccc2)nn1 | Clc1c[c]c(-c2ccccc2)nn1 + [H] | 110.3
hydroxymethyl: OCc1ccc(Cl)nn1 | OCc1[c]cc(Cl)nn1 + [H] | 111.9
formyl: O=Cc1ccc(Cl)nn1 | O=Cc1[c]cc(Cl)nn1 + [H] | 114.1
vinyl: C=Cc1ccc(Cl)nn1 | C=Cc1[c]cc(Cl)nn1 + [H] | 110.7
acetamido: CC(=O)Nc1ccc(Cl)nn1 | CC(=O)Nc1[c]cc(Cl)nn1 + [H] | 113.1
methylsulfonyl: CS(=O)(=O)c1ccc(Cl)nn1 | CS(=O)(=O)c1[c]cc(Cl)nn1 + [H] | 114.5
dimethylamino: CN(C)c1ccc(Cl)nn1 | CN(C)c1[c]cc(Cl)nn1 + [H] | 109.2

**Hydrolysis of the C(=O)-O bond with O**

substituent: molecule | product | reaction enthalpy (kcal/mol)
hydroxy: NC(=O)c1cccc(C(=O)OCO)c1 | NC(=O)c1cccc(C(=O)O)c1 + OCO | 3.5
amino: NCOC(=O)c1cccc(C(N)=O)c1 | NC(=O)c1cccc(C(=O)O)c1 + NCO | 5.3
ethyl: CCCOC(=O)c1cccc(C(N)=O)c1 | CCCO + NC(=O)c1cccc(C(=O)O)c1 | 5.2
ethynyl: C#CCOC(=O)c1cccc(C(N)=O)c1 | C#CCO + NC(=O)c1cccc(C(=O)O)c1 | 3.3
isopropyl: CC(C)COC(=O)c1cccc(C(N)=O)c1 | CC(C)CO + NC(=O)c1cccc(C(=O)O)c1 | 5.2
mercapto: NC(=O)c1cccc(C(=O)OCS)c1 | NC(=O)c1cccc(C(=O)O)c1 + OCS | 3.3
trifluoromethyl: NC(=O)c1cccc(C(=O)OCC(F)(F)F)c1 | NC(=O)c1cccc(C(=O)O)c1 + OCC(F)(F)F | 1.8
H: COC(=O)c1cccc(C(N)=O)c1 | CO + NC(=O)c1cccc(C(=O)O)c1 | 5.1
methoxy: COCOC(=O)c1cccc(C(N)=O)c1 | COCO + NC(=O)c1cccc(C(=O)O)c1 | 1.2
bromo: NC(=O)c1cccc(C(=O)OCBr)c1 | NC(=O)c1cccc(C(=O)O)c1 + OCBr | 0.8
carbamoyl: NC(=O)COC(=O)c1cccc(C(N)=O)c1 | NC(=O)CO + NC(=O)c1cccc(C(=O)O)c1 | 1.6
dimethylamino: CN(C)COC(=O)c1cccc(C(N)=O)c1 | CN(C)CO + NC(=O)c1cccc(C(=O)O)c1 | 4.9
nitro: NC(=O)c1cccc(C(=O)OC[N+](=O)[O-])c1 | NC(=O)c1cccc(C(=O)O)c1 + O=[N+]([O-])CO | -0.2
acetamido: CC(=O)NCOC(=O)c1cccc(C(N)=O)c1 | CC(=O)NCO + NC(=O)c1cccc(C(=O)O)c1 | 2.9
cyano: N#CCOC(=O)c1cccc(C(N)=O)c1 | N#CCO + NC(=O)c1cccc(C(=O)O)c1 | 2.2
aminomethyl: NCCOC(=O)c1cccc(C(N)=O)c1 | NC(=O)c1cccc(C(=O)O)c1 + NCCO | 2.9
cyclopropyl: NC(=O)c1cccc(C(=O)OCC2CC2)c1 | NC(=O)c1cccc(C(=O)O)c1 + OCC1CC1 | 4.5
methylthio: CSCOC(=O)c1cccc(C(N)=O)c1 | CSCO + NC(=O)c1cccc(C(=O)O)c1 | 1.7
chloro: NC(=O)c1cccc(C(=O)OCCl)c1 | NC(=O)c1cccc(C(=O)O)c1 + OCCl | 0.5
formyl: NC(=O)c1cccc(C(=O)OCC=O)c1 | NC(=O)c1cccc(C(=O)O)c1 + O=CCO | 0.7
carboxy: NC(=O)c1cccc(C(=O)OCC(=O)O)c1 | NC(=O)c1cccc(C(=O)O)c1 + O=C(O)CO | 1.3
fluoro: NC(=O)c1cccc(C(=O)OCF)c1 | NC(=O)c1cccc(C(=O)O)c1 + OCF | -0.3
acetyl: CC(=O)COC(=O)c1cccc(C(N)=O)c1 | CC(=O)CO + NC(=O)c1cccc(C(=O)O)c1 | 0.9
hydroxymethyl: NC(=O)c1cccc(C(=O)OCCO)c1 | NC(=O)c1cccc(C(=O)O)c1 + OCCO | 3.8
vinyl: C=CCOC(=O)c1cccc(C(N)=O)c1 | C=CCO + NC(=O)c1cccc(C(=O)O)c1 | 4.1
methyl: CCOC(=O)c1cccc(C(N)=O)c1 | CCO + NC(=O)c1cccc(C(=O)O)c1 | 5.1
tert-butyl: CC(C)(C)COC(=O)c1cccc(C(N)=O)c1 | CC(C)(C)CO + NC(=O)c1cccc(C(=O)O)c1 | 5.4
methylsulfonyl: CS(=O)(=O)COC(=O)c1cccc(C(N)=O)c1 | CS(=O)(=O)CO + NC(=O)c1cccc(C(=O)O)c1 | -0.2